**Conformers of C[C@@H](c1ccccc1N(C)C)C(P(C)C)P(C)C, calculated (gas phase, atoms numbered as in the SMILES, hydrogens last, from a machine-learned potential, ±0.4 kJ/mol)**

conformer  shape                                                                                             ΔE (kJ/mol)
1          C1-C2-C3-C4 24°; C7-C8-N9-C10 -94°; C1-C2-C12-P13 -60°; C2-C12-P13-C14 -143°; C2-C12-P16-C17 60°  0.00
2          C1-C2-C3-C4 26°; C7-C8-N9-C10 30°; C1-C2-C12-P13 -66°; C2-C12-P13-C14 169°; C2-C12-P16-C17 33°    3.74
3          C1-C2-C3-C4 21°; C7-C8-N9-C10 31°; C1-C2-C12-P13 -73°; C2-C12-P13-C14 -69°; C2-C12-P16-C17 151°   5.18
4          C1-C2-C3-C4 20°; C7-C8-N9-C10 29°; C1-C2-C12-P13 62°; C2-C12-P13-C14 155°; C2-C12-P16-C17 -69°    6.21
5          C1-C2-C3-C4 14°; C7-C8-N9-C10 35°; C1-C2-C12-P13 73°; C2-C12-P13-C14 73°; C2-C12-P16-C17 -33°     11.31